Bond dissociation enthalpy by substituent (calculated, isolated molecules, 298.15 K, ±0.5 kcal/mol)

{"substituent": "carbamoyl", "molecule": "NC(=O)c1ccccc1Br", "product": "NC(=O)c1c[c]ccc1Br + [H]", "bond_dissociation_enthalpy_kcal_per_mol": 113.5}
{"substituent": "methoxy", "molecule": "COc1ccccc1Br", "product": "COc1c[c]ccc1Br + [H]", "bond_dissociation_enthalpy_kcal_per_mol": 113.0}
{"substituent": "ethynyl", "molecule": "C#Cc1ccccc1Br", "product": "C#Cc1c[c]ccc1Br + [H]", "bond_dissociation_enthalpy_kcal_per_mol": 113.5}
{"substituent": "cyano", "molecule": "N#Cc1ccccc1Br", "product": "N#Cc1c[c]ccc1Br + [H]", "bond_dissociation_enthalpy_kcal_per_mol": 114.0}
{"substituent": "methoxycarbonyl", "molecule": "COC(=O)c1ccccc1Br", "product": "COC(=O)c1c[c]ccc1Br + [H]", "bond_dissociation_enthalpy_kcal_per_mol": 113.5}

{"substituent": "mercapto", "molecule": "CCC(N)CS", "product": "CC[C](N)CS + [H]", "bond_dissociation_enthalpy_kcal_per_mol": 90.3}
{"substituent": "cyano", "molecule": "CCC(N)CC#N", "product": "CC[C](N)CC#N + [H]", "bond_dissociation_enthalpy_kcal_per_mol": 91.8}
{"substituent": "carboxy", "molecule": "CCC(N)CC(=O)O", "product": "CC[C](N)CC(=O)O + [H]", "bond_dissociation_enthalpy_kcal_per_mol": 93.0}
{"substituent": "carbamoyl", "molecule": "CCC(N)CC(N)=O", "product": "CC[C](N)CC(N)=O + [H]", "bond_dissociation_enthalpy_kcal_per_mol": 91.5}
{"substituent": "amino", "molecule": "CCC(N)CN", "product": "CC[C](N)CN + [H]", "bond_dissociation_enthalpy_kcal_per_mol": 90.6}

{"substituent": "cyclopropyl", "molecule": "CC(C)(Br)CC1CC1", "product": "[CH3] + C[C](Br)CC1CC1", "bond_dissociation_enthalpy_kcal_per_mol": 88.4}
{"substituent": "methylsulfonyl", "molecule": "CC(C)(Br)CS(C)(=O)=O", "product": "[CH3] + C[C](Br)CS(C)(=O)=O", "bond_dissociation_enthalpy_kcal_per_mol": 84.7}
{"substituent": "H", "molecule": "CC(C)(C)Br", "product": "[CH3] + C[C](C)Br", "bond_dissociation_enthalpy_kcal_per_mol": 88.6}
{"substituent": "acetyl", "molecule": "CC(=O)CC(C)(C)Br", "product": "C[C](Br)CC(C)=O + [CH3]", "bond_dissociation_enthalpy_kcal_per_mol": 87.7}
{"substituent": "formyl", "molecule": "CC(C)(Br)CC=O", "product": "[CH3] + C[C](Br)CC=O", "bond_dissociation_enthalpy_kcal_per_mol": 88.1}